Vibrations, calculated (isolated molecules, harmonic)

CC(C)(C)[C@@H]1CC[C@H](C(N)=O)[C@@H](C(C)(C)C)C1, C15H29NO

Frequencies (harmonic, cm-1): 40, 62, 66, 75, 88, 94, 139, 175, 213, 221, 234, 247, 254, 261, 278, 289, 300, 307, 310, 321, 333, 348, 360, 385, 389, 399, 436, 450, 474, 503, 518, 546, 584, 604, 641, 719, 764, 779, 831, 857, 862, 923, 939, 947, 948, 949, 951, 958, 959, 973, 982, 1014, 1037, 1042, 1046, 1059, 1075, 1092, 1111, 1133, 1145, 1178, 1206, 1214, 1239, 1247, 1262, 1265, 1273, 1282, 1301, 1313, 1328, 1347, 1351, 1365, 1382, 1395, 1396, 1401, 1403, 1403, 1406, 1430, 1431, 1433, 1487, 1487, 1489, 1491, 1493, 1494, 1498, 1505, 1510, 1513, 1515, 1518, 1520, 1525, 1528, 1624, 1755, 2988, 3022, 3023, 3024, 3026, 3027, 3028, 3031, 3036, 3041, 3045, 3070, 3075, 3092, 3094, 3095, 3096, 3097, 3099, 3101, 3102, 3108, 3110, 3111, 3113, 3113, 3121, 3611, 3753
Zero-point energy: 265.2 kcal/mol
Entropy at 298.15 K (vibrations below 60 cm^-1 counted as 60): 586.3 J/(mol K)
Rotational constants (GHz): 0.627, 0.366, 0.288

CC(C)(C)[C@@H]1CC[C@@H](C2CC2)[C@@H](C(=O)O)C1, C14H24O2

Frequencies (harmonic, cm-1): 16, 31, 56, 73, 98, 135, 152, 185, 220, 240, 247, 258, 267, 279, 327, 333, 337, 354, 392, 420, 441, 449, 486, 498, 541, 562, 617, 686, 751, 764, 789, 811, 827, 838, 874, 901, 912, 934, 946, 949, 956, 960, 980, 995, 1031, 1032, 1048, 1051, 1063, 1074, 1102, 1119, 1129, 1147, 1152, 1188, 1204, 1208, 1222, 1227, 1247, 1262, 1271, 1284, 1292, 1313, 1319, 1337, 1343, 1362, 1384, 1388, 1402, 1402, 1405, 1430, 1433, 1438, 1473, 1486, 1490, 1492, 1498, 1499, 1504, 1514, 1517, 1518, 1528, 1806, 2979, 2980, 3018, 3025, 3027, 3032, 3038, 3042, 3052, 3088, 3095, 3096, 3099, 3102, 3107, 3113, 3118, 3121, 3136, 3141, 3178, 3223, 3236, 3768
Zero-point energy: 226.4 kcal/mol
Entropy at 298.15 K (vibrations below 60 cm^-1 counted as 60): 541.4 J/(mol K)
Rotational constants (GHz): 0.866, 0.334, 0.285